## Computed conformers (isolated molecules, atoms numbered as in the SMILES, hydrogens last, ±0.4 kJ/mol)

### C=CO[C@H](/C=C\N)c1ccc(OC)cc1

conformer	shape	relative energy (kJ/mol)
1	C1-C2-O3-C4 6°; C2-O3-C4-C5 -75°; O3-C4-C5-C6 -31°; C5-C6-N7-H22 20°; O3-C4-C8-C9 -93°	0.0
2	C1-C2-O3-C4 -3°; C2-O3-C4-C5 -163°; O3-C4-C5-C6 62°; C5-C6-N7-H22 -162°; O3-C4-C8-C9 -149°	0.2
3	C1-C2-O3-C4 -2°; C2-O3-C4-C5 -164°; O3-C4-C5-C6 -28°; C5-C6-N7-H22 24°; O3-C4-C8-C9 49°	2.5
4	C1-C2-O3-C4 2°; C2-O3-C4-C5 -74°; O3-C4-C5-C6 180°; C5-C6-N7-H22 28°; O3-C4-C8-C9 -106°	2.8
5	C1-C2-O3-C4 -4°; C2-O3-C4-C5 -161°; O3-C4-C5-C6 -126°; C5-C6-N7-H22 -19°; O3-C4-C8-C9 -147°	5.5

### C=CO[C@H](/C=C/NC(C)=O)B(O)O

conformer	shape	relative energy (kJ/mol)
1	C1-C2-O3-C4 5°; C2-O3-C4-C5 -80°; O3-C4-C5-C6 -7°; C5-C6-N7-C8 -178°; C6-N7-C8-C9 177°	0.0
2	C1-C2-O3-C4 -1°; C2-O3-C4-C5 -76°; O3-C4-C5-C6 132°; C5-C6-N7-C8 179°; C6-N7-C8-C9 -1°	6.6
3	C1-C2-O3-C4 177°; C2-O3-C4-C5 -69°; O3-C4-C5-C6 124°; C5-C6-N7-C8 180°; C6-N7-C8-C9 -177°	7.7
4	C1-C2-O3-C4 -3°; C2-O3-C4-C5 -167°; O3-C4-C5-C6 -5°; C5-C6-N7-C8 -180°; C6-N7-C8-C9 178°	17.0
5	C1-C2-O3-C4 168°; C2-O3-C4-C5 -75°; O3-C4-C5-C6 -10°; C5-C6-N7-C8 -178°; C6-N7-C8-C9 178°	18.1

### C=CO[C@H](/C=C/NC(C)=O)C(N)=O

conformer	shape	relative energy (kJ/mol)
1	C1-C2-O3-C4 8°; C2-O3-C4-C5 -84°; O3-C4-C5-C6 -1°; C5-C6-N7-C8 180°; C6-N7-C8-C9 -180°	0.0
2	C1-C2-O3-C4 169°; C2-O3-C4-C5 -82°; O3-C4-C5-C6 -1°; C5-C6-N7-C8 -180°; C6-N7-C8-C9 -177°	3.2
3	C1-C2-O3-C4 168°; C2-O3-C4-C5 -82°; O3-C4-C5-C6 -2°; C5-C6-N7-C8 -180°; C6-N7-C8-C9 180°	3.2
4	C1-C2-O3-C4 10°; C2-O3-C4-C5 -85°; O3-C4-C5-C6 0°; C5-C6-N7-C8 -177°; C6-N7-C8-C9 -1°	5.2

### C=CO[C@H](/C=C\NC(C)=O)C(N)=O

conformer	shape	relative energy (kJ/mol)
1	C1-C2-O3-C4 -6°; C2-O3-C4-C5 -163°; O3-C4-C5-C6 168°; C5-C6-N7-C8 -174°; C6-N7-C8-C9 -172°; hydrogen bond N7-H···O13 1.97 Å	0.0
2	C1-C2-O3-C4 172°; C2-O3-C4-C5 -68°; O3-C4-C5-C6 167°; C5-C6-N7-C8 -173°; C6-N7-C8-C9 -170°; hydrogen bond N7-H···O13 1.94 Å	5.3
3	C1-C2-O3-C4 -1°; C2-O3-C4-C5 -169°; O3-C4-C5-C6 -58°; C5-C6-N7-C8 -179°; C6-N7-C8-C9 178°; hydrogen bond N7-H···O13 2.01 Å	15.1
4	C1-C2-O3-C4 -6°; C2-O3-C4-C5 -165°; O3-C4-C5-C6 2°; C5-C6-N7-C8 180°; C6-N7-C8-C9 -178°	16.6
5	C1-C2-O3-C4 -173°; C2-O3-C4-C5 -159°; O3-C4-C5-C6 19°; C5-C6-N7-C8 179°; C6-N7-C8-C9 176°	20.0